**Isomers, calculated (gas phase, 298.15 K)**

**C9H8FN (±2 kJ/mol)**

isomer: relative enthalpy (kJ/mol)
CCc1ccc(C#N)c(F)c1: 37.7
Cc1ccc2c(F)c[nH]c2c1: 26.1
N#CCc1cccc(CF)c1: 50.6
Cc1c[nH]c2cc(F)ccc12: 0.0

**C16H28FN5O (±4 kJ/mol)**

CC(C)(C)[C@]1(C)CNCC[C@]2(Cc3nnon3)[C@H](F)C[C@@H]2[C@H]1N: 222.8
C[C@](F)(NCCCOC[C@H]1CCC[C@H]2CCC[C@@H]21)c1nn[nH]n1: 0.0

**C16H22N4O3S (±1.4 kJ/mol)**

O=C(Nc1ccccc1)[C@]1(C(=O)O[C@H]2CCNCS2)CCNCN1: 19.0
O=C(Nc1ccccc1)[C@]1(C(=O)O[C@@H]2CCNCS2)CCNCN1: 0.0

**C7H13NO2 (±0.8 kJ/mol)**

COC(=O)/C=C\CN(C)C: 5.8
COC(=O)/C=C/CN(C)C: 0.0

**C11H12OS (±1 kJ/mol)**

C=C/C=C\S[C@H](C=C)c1ccco1: 0.2
C=C/C=C/S[C@H](C=C)c1ccco1: 0.0

**C7H10O3 (±0.8 kJ/mol)**

C=C[C@H](OC(C)=O)[C@H]1CO1: 0.0
C=C[C@H](OC(C)=O)[C@@H]1CO1: 2.1